## Tautomeric equilibria, computed (gas phase, 298.15 K, ±0.3 to 0.7 kcal/mol)

tautomer A	tautomer B	ΔH (A to B) (kcal/mol)	ΔG (A to B) (kcal/mol)
O=C(NC1CCNCOC1)c1cnccn1	OC(=NC1CCNCOC1)c1cnccn1	15.4	16.0
Nc1ccc(C2CC2)[nH]1	NC1=NC(C2CC2)=CC1	3.7	4.5
Nc1ccc(C2CC2)[nH]1	N=C1CC=C(C2CC2)N1	5.2	6.0
CCc1ccc(C=O)nc1	CC=C1C=CC(C=O)N=C1	29.2	28.7
CCc1ccc(C=O)nc1	CC=c1ccc(=CO)nc1	20.3	20.4
COCCC(=O)OCc1ccc(N)cc1	COCC=C(O)OCc1ccc(N)cc1	24.3	24.4
CC(C)(C)c1ccncc1S	CC(C)(C)C1C=CN=CC1=S	25.6	26.0
Sc1ncco1	S=c1[nH]cco1	-1.9	-1.5
CC(CCC(N)=O)P(C)(C)=O	CC(CC=C(N)O)P(C)(C)=O	19.2	19.4
CC(CCC(N)=O)P(C)(C)=O	CC(CCC(=N)O)P(C)(C)=O	13.7	13.9
CC(C)c1cccc(NC(=O)CC=O)c1	CC(C)c1cccc(NC(O)=CC=O)c1	4.2	5.3
CC(C)c1cccc(NC(=O)CC=O)c1	CC(C)c1cccc(N=C(O)C=CO)c1	9.2	10.2
CC(C)c1cccc(NC(=O)CC=O)c1	CC(C)c1cccc(NC(=O)C=CO)c1	-2.0	-1.1
CC(C)c1cccc(NC(=O)CC=O)c1	CC(C)c1cccc(N=C(O)CC=O)c1	13.0	12.7